Conformers of CC(=O)N[C@@H]1CCN[C@H]1OCc1nnc(O)cc1/C=N\O, computed (gas phase, atoms numbered as in the SMILES, hydrogens last, ±0.4 kJ/mol)

conformer: shape | ΔE (kJ/mol)
1: C1-C2-N4-C5 -178°; C2-N4-C5-C6 -169°; N8-C9-O10-C11 -166°; C9-O10-C11-C12 -176°; O10-C11-C12-N13 116° | 0.00
2: C1-C2-N4-C5 178°; C2-N4-C5-C6 -174°; N8-C9-O10-C11 -127°; C9-O10-C11-C12 -165°; O10-C11-C12-N13 -115° | 8.87
3: C1-C2-N4-C5 19°; C2-N4-C5-C6 -106°; N8-C9-O10-C11 -180°; C9-O10-C11-C12 106°; O10-C11-C12-N13 98°; hydrogen bond O21-H···O3 1.84 Å | 12.36
4: C1-C2-N4-C5 179°; C2-N4-C5-C6 55°; N8-C9-O10-C11 -80°; C9-O10-C11-C12 80°; O10-C11-C12-N13 83° | 17.09